# Reaction energies (calculated, isolated molecules, 298.15 K, from a machine-learned potential, ±2 kJ/mol)

reaction: reaction enthalpy (kJ/mol), Gibbs energy of reaction (kJ/mol), log10 K
C1CCC(C2CC2)C1 (cyclopropylcyclopentane) + [H][H] (hydrogen) -> CCCC1CCCC1: -151, -120, 21.1
C1CCC(C2CC2)C1 (cyclopropylcyclopentane) + [H][H] (hydrogen) -> CC(C)C1CCCC1 (isopropylcyclopentane): -157, -125, 21.8
C1CCC(C2CC2)C1 (cyclopropylcyclopentane) + ClCl (chlorine) -> ClC1CCC(C2CC2)C1 + Cl (hydrogen chloride): -136, -133, 23.3
C1CCC(C2CC2)C1 (cyclopropylcyclopentane) + ClCl (chlorine) -> ClC1CCCC1C1CC1 + Cl (hydrogen chloride): -137, -134, 23.4
C1CCC(C2CCC2)C1 (cyclobutylcyclopentane) + ClCl (chlorine) -> ClC1(C2CCCC2)CCC1 + Cl (hydrogen chloride): -145, -140, 24.5
C1CCC(C2CCC2)C1 (cyclobutylcyclopentane) + [H][H] (hydrogen) -> CCCCC1CCCC1: -141, -114, 20.0
C1CCC(C2CCC2)C1 (cyclobutylcyclopentane) + [H][H] (hydrogen) -> CCC(C)C1CCCC1: -143, -114, 20.0
C1CCC(C2CCC2)C1 (cyclobutylcyclopentane) + ClCl (chlorine) -> ClC1CCC(C2CCC2)C1 + Cl (hydrogen chloride): -136, -133, 23.3